## Computed deprotonation enthalpies (isolated molecules, 298.15 K, ±0.5 kcal/mol)

### O=C1CCCCC1O

ion formed: atom, deprotonation enthalpy (kcal/mol)
- O=C1[CH-]CCCC1O: C, 359.9
- O=C1CCCC[C-]1O: C, 363.0
- O=C1CCCCC1[O-]: O, 367.3

### NCC1CCN(F)CC1

- [NH-]CC1CCN(F)CC1: N, 388.4

### C#CNC(=O)NF

- C#C[N-]C(=O)NF: N, 330.2
- C#CNC(=O)[N-]F: N, 331.3
- [C-]#CNC(=O)NF: C, 359.3